## Computed conformers (isolated molecules, atoms numbered as in the SMILES, hydrogens last, from a machine-learned potential, ±0.004 eV)

### COC(=O)C1=C[C@@H](C2CC2)C1

conformer,shape,ΔE (eV)
1,C1-O2-C3-O4 0°; O2-C3-C5-C6 0°; C6-C7-C8-C9 -165°,0.000
2,C1-O2-C3-O4 0°; O2-C3-C5-C6 -3°; C6-C7-C8-C9 -41°,0.006
3,C1-O2-C3-O4 0°; O2-C3-C5-C6 180°; C6-C7-C8-C9 -97°,0.009
4,C1-O2-C3-O4 0°; O2-C3-C5-C6 177°; C6-C7-C8-C9 -42°,0.014

### N[C@@H]1C[C@@H](NO)Cc2ccnnc2S1

conformer,shape,ΔE (eV)
1,H15-N1-C2-C3 -175°; C3-C4-N5-O6 56°; C4-N5-O6-H22 127°,0.000
2,H15-N1-C2-C3 -178°; C3-C4-N5-O6 -72°; C4-N5-O6-H22 125°,0.005
3,H15-N1-C2-C3 -61°; C3-C4-N5-O6 -180°; C4-N5-O6-H22 123°,0.012
4,H15-N1-C2-C3 -58°; C3-C4-N5-O6 -71°; C4-N5-O6-H22 127°,0.040
5,H15-N1-C2-C3 -64°; C3-C4-N5-O6 55°; C4-N5-O6-H22 127°,0.047

### N[C@@H]1C[C@H](NO)Cc2ccnnc2S1

conformer,shape,ΔE (eV)
1,H15-N1-C2-C3 177°; C3-C4-N5-O6 179°; C4-N5-O6-H22 -123°,0.000
2,H15-N1-C2-C3 177°; C3-C4-N5-O6 72°; C4-N5-O6-H22 -125°,0.022
3,H15-N1-C2-C3 66°; C3-C4-N5-O6 162°; C4-N5-O6-H22 133°,0.026
4,H15-N1-C2-C3 177°; C3-C4-N5-O6 -57°; C4-N5-O6-H22 -128°,0.033
5,H15-N1-C2-C3 -55°; C3-C4-N5-O6 163°; C4-N5-O6-H22 131°,0.068

### C#COc1cccc(C#C)c1C(=O)OC(=O)OC

conformer,shape,ΔE (eV)
1,C2-O3-C4-C5 9°; C8-C11-C12-O13 46°; C11-C12-O14-C15 27°; C12-O14-C15-O16 22°; O14-C15-O17-C18 -179°,0.000
2,C2-O3-C4-C5 0°; C8-C11-C12-O13 120°; C11-C12-O14-C15 156°; C12-O14-C15-O16 -37°; O14-C15-O17-C18 176°,0.004
3,C2-O3-C4-C5 4°; C8-C11-C12-O13 51°; C11-C12-O14-C15 -152°; C12-O14-C15-O16 29°; O14-C15-O17-C18 -176°,0.011
4,C2-O3-C4-C5 1°; C8-C11-C12-O13 -109°; C11-C12-O14-C15 -177°; C12-O14-C15-O16 -104°; O14-C15-O17-C18 -179°,0.018
5,C2-O3-C4-C5 1°; C8-C11-C12-O13 115°; C11-C12-O14-C15 -37°; C12-O14-C15-O16 150°; O14-C15-O17-C18 180°,0.096

### N[C@@H](C=O)CCl

conformer,shape,ΔE (eV)
1,H7-N1-C2-C3 45°; N1-C2-C3-O4 -11°; N1-C2-C5-Cl6 -66°,0.000
2,H7-N1-C2-C3 -73°; N1-C2-C3-O4 136°; N1-C2-C5-Cl6 61°,0.015
3,H7-N1-C2-C3 139°; N1-C2-C3-O4 -12°; N1-C2-C5-Cl6 173°; hydrogen bond N1-H···O4 2.17 Å,0.017
4,H7-N1-C2-C3 162°; N1-C2-C3-O4 162°; N1-C2-C5-Cl6 -55°,0.025
5,H7-N1-C2-C3 -168°; N1-C2-C3-O4 -158°; N1-C2-C5-Cl6 64°,0.047

### O=C(O)CC1=CCC[C@@H]1c1ccc(Cl)cc1

conformer,shape,ΔE (eV)
1,O1-C2-O3-H17 0°; O1-C2-C4-C5 -3°; C2-C4-C5-C6 -118°; C8-C9-C10-C11 123°,0.000
2,O1-C2-O3-H17 0°; O1-C2-C4-C5 -5°; C2-C4-C5-C6 -120°; C8-C9-C10-C11 -57°,0.028
3,O1-C2-O3-H17 1°; O1-C2-C4-C5 -72°; C2-C4-C5-C6 -118°; C8-C9-C10-C11 135°,0.039
4,O1-C2-O3-H17 0°; O1-C2-C4-C5 -41°; C2-C4-C5-C6 98°; C8-C9-C10-C11 121°,0.063